Calculated bond dissociation enthalpies of CN(C)CF (isolated molecules, 298.15 K, machine-learned potential, ±0.017 eV)

| bond | radicals formed | bond dissociation enthalpy (eV) |
| --- | --- | --- |
| C-F | [CH2]N(C)C + [F] | 4.818 |
| C-H | CN(C)[CH]F + [H] | 4.264 |
| C-H | [CH2]N(C)CF + [H] | 4.092 |
| C-N | C[N]C + [CH2]F | 3.826 |
| C-N | [CH3] + C[N]CF | 3.585 |